Acidities (computed, gas phase, 298.15 K, from a machine-learned potential, ±2 kJ/mol)

**NC(C(=O)O)C(=O)NCc1ccccc1**

ion formed	atom	deprotonation enthalpy (kJ/mol)
NC(C(=O)[O-])C(=O)NCc1ccccc1	O	1376.7
NC(C(=O)O)C(=O)[N-]Cc1ccccc1	N	1419.3
N[C-](C(=O)O)C(=O)NCc1ccccc1	C	1420.7

**NC(C=O)C(=O)NCC1CC1**

ion formed	atom	deprotonation enthalpy (kJ/mol)
N[C-](C=O)C(=O)NCC1CC1	C	1422.3
NC(C=O)C(=O)[N-]CC1CC1	N	1457.5

**NC(C=O)C(=O)NCC=O**

ion formed	atom	deprotonation enthalpy (kJ/mol)
N[C-](C=O)C(=O)NCC=O	C	1398.5
NC(C=O)C(=O)[N-]CC=O	N	1427.9
NC(C=O)C(=O)N[CH-]C=O	C	1455.5

**NC(C=O)C(=O)NCOC(F)(F)F**

ion formed	atom	deprotonation enthalpy (kJ/mol)
N[C-](C=O)C(=O)NCOC(F)(F)F	C	1395.9
NC(C=O)C(=O)[N-]COC(F)(F)F	N	1414.8

**NC(C=O)C(=O)NCS**

ion formed	atom	deprotonation enthalpy (kJ/mol)
N[C-](C=O)C(=O)NCS	C	1401.2
NC(C=O)C(=O)NC[S-]	S	1432.1
NC(C=O)C(=O)[N-]CS	N	1447.4

**NC(C=O)C(=O)NC[N+](=O)[O-]**

ion formed	atom	deprotonation enthalpy (kJ/mol)
N[C-](C=O)C(=O)NC[N+](=O)[O-]	C	1376.3
NC(C=O)C(=O)[N-]C[N+](=O)[O-]	N	1400.5
NC(C=O)C(=O)N[CH-][N+](=O)[O-]	C	1436.7

**NC(C=O)C(=O)NCc1ccccc1**

ion formed	atom	deprotonation enthalpy (kJ/mol)
N[C-](C=O)C(=O)NCc1ccccc1	C	1414.8
NC(C=O)C(=O)[N-]Cc1ccccc1	N	1452.0
[NH-]C(C=O)C(=O)NCc1ccccc1	N	1535.4

**NC(CC(=O)O)C(=O)NCC(F)(F)F**

ion formed	atom	deprotonation enthalpy (kJ/mol)
NC(CC(=O)[O-])C(=O)NCC(F)(F)F	O	1371.8
NC(CC(=O)O)C(=O)[N-]CC(F)(F)F	N	1378.7
N[C-](CC(=O)O)C(=O)NCC(F)(F)F	C	1458.0
NC([CH-]C(=O)O)C(=O)NCC(F)(F)F	C	1463.7